# Computed electron affinities of radicals (isolated molecules, 298.15 K, from a machine-learned potential, ±0.5 kcal/mol)

| radical | anion | electron affinity (kcal/mol) |
| --- | --- | --- |
| C=CC1CCN([O])C1 | C=CC1CCN([O-])C1 | 13.0 |
| N#C[CH]CCCCC=O | N#C[CH-]CCCCC=O | 36.1 |
| [CH2]S(=O)N1C=CCC1 | [CH2-]S(=O)N1C=CCC1 | 44.5 |
| N#CCCCC[CH]C=O | N#CCCCC[CH-]C=O | 52.4 |
| [O]CC1CCCC1Br | [O-]CC1CCCC1Br | 52.9 |